Conformers (computed, gas phase, atoms numbered as in the SMILES, hydrogens last, ±0.1 kcal/mol)

CC(C)[C@@H]1C[N@@]1S(C)(=O)=O

conformer  shape                               ΔE (kcal/mol)
1          C1-C2-C4-C5 -90°; C5-N6-S7-C8 -99°  0.00
2          C1-C2-C4-C5 147°; C5-N6-S7-C8 165°  0.40
3          C1-C2-C4-C5 20°; C5-N6-S7-C8 167°   1.08
4          C1-C2-C4-C5 28°; C5-N6-S7-C8 165°   1.50

CC(C)[C@@H]1C[N@]1S(C)(=O)=O

conformer  shape                                ΔE (kcal/mol)
1          C1-C2-C4-C5 160°; C5-N6-S7-C8 105°   0.00
2          C1-C2-C4-C5 -88°; C5-N6-S7-C8 -179°  2.00
3          C1-C2-C4-C5 158°; C5-N6-S7-C8 115°   3.79

C=C[C@@H]([SiH3])C[C@@H](C=C)c1ccc(C#N)cc1

conformer  shape                                                                                          ΔE (kcal/mol)
1          C1-C2-C3-Si4 107°; C2-C3-C5-C6 63°; C3-C5-C6-C7 65°; C5-C6-C7-C8 -115°; C5-C6-C9-C10 117°      0.00
2          C1-C2-C3-Si4 -105°; C2-C3-C5-C6 68°; C3-C5-C6-C7 69°; C5-C6-C7-C8 -113°; C5-C6-C9-C10 118°     0.50
3          C1-C2-C3-Si4 110°; C2-C3-C5-C6 70°; C3-C5-C6-C7 71°; C5-C6-C7-C8 12°; C5-C6-C9-C10 102°        0.58
4          C1-C2-C3-Si4 -109°; C2-C3-C5-C6 173°; C3-C5-C6-C7 -179°; C5-C6-C7-C8 -115°; C5-C6-C9-C10 -54°  0.62
5          C1-C2-C3-Si4 105°; C2-C3-C5-C6 175°; C3-C5-C6-C7 -178°; C5-C6-C7-C8 -115°; C5-C6-C9-C10 127°   0.88

C=C[C@@H]([SiH3])C[C@H](C=C)c1ccc(C#N)cc1

conformer  shape                                                                                       ΔE (kcal/mol)
1          C1-C2-C3-Si4 103°; C2-C3-C5-C6 62°; C3-C5-C6-C7 -176°; C5-C6-C7-C8 -3°; C5-C6-C9-C10 -109°  0.00
2          C1-C2-C3-Si4 -103°; C2-C3-C5-C6 65°; C3-C5-C6-C7 -178°; C5-C6-C7-C8 -2°; C5-C6-C9-C10 73°   0.67
3          C1-C2-C3-Si4 -111°; C2-C3-C5-C6 172°; C3-C5-C6-C7 -63°; C5-C6-C7-C8 118°; C5-C6-C9-C10 61°  1.65
4          C1-C2-C3-Si4 104°; C2-C3-C5-C6 174°; C3-C5-C6-C7 -61°; C5-C6-C7-C8 119°; C5-C6-C9-C10 60°   1.99
5          C1-C2-C3-Si4 98°; C2-C3-C5-C6 87°; C3-C5-C6-C7 74°; C5-C6-C7-C8 3°; C5-C6-C9-C10 102°       2.60

CN[C@@]1(NC(=O)n2cnnn2)CC[C@@H](C#CC(C)=O)CC[C@H]1NN

conformer  shape                                                                                                                                                         ΔE (kcal/mol)
1          C1-N2-C3-N4 -56°; N2-C3-N4-C5 -176°; C3-N4-C5-O6 -18°; N4-C5-N7-C8 176°; C21-C22-N23-N24 57°                                                                  0.00
2          C1-N2-C3-N4 -53°; N2-C3-N4-C5 -45°; C3-N4-C5-O6 22°; N4-C5-N7-C8 -175°; C21-C22-N23-N24 53°; hydrogen bond N4-H···N11 2.17 Å                                  1.05
3          C1-N2-C3-N4 41°; N2-C3-N4-C5 57°; C3-N4-C5-O6 7°; N4-C5-N7-C8 -179°; C21-C22-N23-N24 -151°                                                                    3.35
4          C1-N2-C3-N4 54°; N2-C3-N4-C5 51°; C3-N4-C5-O6 4°; N4-C5-N7-C8 -180°; C21-C22-N23-N24 -50°                                                                     4.07
5          C1-N2-C3-N4 -180°; N2-C3-N4-C5 56°; C3-N4-C5-O6 10°; N4-C5-N7-C8 -178°; C21-C22-N23-N24 55°; hydrogen bond N2-H···O6 2.26 Å; hydrogen bond N24-H···N2 2.20 Å  4.93

CN[C@@]1(NC(=O)n2cnnn2)CC[C@H](C#CC(C)=O)CC[C@@H]1NN

conformer  shape                                                                                                                         ΔE (kcal/mol)
1          C1-N2-C3-N4 -61°; N2-C3-N4-C5 -62°; C3-N4-C5-O6 26°; N4-C5-N7-C8 -172°; C21-C22-N23-N24 -76°; hydrogen bond N2-H···O6 2.26 Å  0.00
2          C1-N2-C3-N4 -179°; N2-C3-N4-C5 58°; C3-N4-C5-O6 7°; N4-C5-N7-C8 -177°; C21-C22-N23-N24 -65°; hydrogen bond N2-H···O6 2.27 Å   0.38
3          C1-N2-C3-N4 10°; N2-C3-N4-C5 72°; C3-N4-C5-O6 6°; N4-C5-N7-C8 -177°; C21-C22-N23-N24 61°                                      0.98
4          C1-N2-C3-N4 -79°; N2-C3-N4-C5 103°; C3-N4-C5-O6 6°; N4-C5-N7-C8 -180°; C21-C22-N23-N24 150°                                   3.58
5          C1-N2-C3-N4 55°; N2-C3-N4-C5 45°; C3-N4-C5-O6 -5°; N4-C5-N7-C8 -179°; C21-C22-N23-N24 117°; hydrogen bond N2-H···O6 2.28 Å    3.94